Tautomers, calculated (gas phase, 298.15 K, ±2 kJ/mol)

tautomer A	tautomer B	ΔH (A to B) (kJ/mol)	ΔG (A to B) (kJ/mol)	B at equilibrium (%)
CS(=O)(=O)CC=CC(=O)CCO	CS(=O)(=O)CC=CC(O)=CCO	33.5	32.8	<1
NC(C=O)C(=O)NCC(F)(F)F	N=C(CO)C(O)=NCC(F)(F)F	58.1	57.8	<1
NC(C=O)C(=O)NCC(F)(F)F	NC(C=O)C(O)=NCC(F)(F)F	50.5	51.3	<1
NC(C=O)C(=O)NCC(F)(F)F	N=C(C=O)C(O)NCC(F)(F)F	106.4	108.8	<1
NC(C=O)C(=O)NCC(F)(F)F	N=C(CO)C(=O)NCC(F)(F)F	19.3	17.8	<1
C#CCC(=O)Nc1cccc(O)c1	C#CCC(=O)N=C1C=C(O)C=CC1	127.3	124.7	<1
C#CCC(=O)Nc1cccc(O)c1	C#CCC(=O)NC1=CC=CC(=O)C1	69.2	66.0	<1
C#CCC(=O)Nc1cccc(O)c1	C#CCC(=O)N=C1C=CCC(=O)C1	111.3	109.1	<1
C#CCC(=O)Nc1cccc(O)c1	C#CC=C(O)N=C1C=CCC(O)=C1	155.1	155.2	<1
CCC(=O)N(C)CSC	CC=C(O)N(C)CSC	99.0	101.9	<1
COCNC(=O)CSC	COCN=C(O)CSC	57.0	58.3	<1
COCNC(=O)CSC	COCNC(O)=CSC	81.5	79.5	<1
COCN(C)C(=O)COC(C)=O	C=C(O)OC=C(O)N(C)COC	204.0	206.4	<1
COCN(C)C(=O)COC(C)=O	C=C(O)OCC(=O)N(C)COC	111.6	114.6	<1
COCN(C)C(=O)COC(C)=O	COCN(C)C(O)=COC(C)=O	98.9	97.1	<1